Computed isomers (gas phase, 298.15 K)

C11H14F5N3O2 (±1.3 kJ/mol)

{"isomer": "O=C(CC(F)(F)F)N[C@]1(C(F)F)N[C@H]2CC[C@H]2[C@@H]1/C=N\\O", "relative_enthalpy_kj_per_mol": 0.0}
{"isomer": "O=C(CC(F)(F)F)N[C@]1(C(F)F)N[C@H]2CC[C@H]2[C@H]1/C=N\\O", "relative_enthalpy_kj_per_mol": 6.5}
{"isomer": "O=C(CC(F)(F)F)N[C@]1(C(F)F)N[C@H]2CC[C@H]2[C@H]1/C=N/O", "relative_enthalpy_kj_per_mol": 13.5}
{"isomer": "O=C(CC(F)(F)F)N[C@]1(C(F)F)N[C@H]2CC[C@@H]2[C@H]1/C=N\\O", "relative_enthalpy_kj_per_mol": 97.0}

C3H6ClNO (±0.7 kJ/mol)

{"isomer": "OC/N=C/CCl", "relative_enthalpy_kj_per_mol": 0.0}
{"isomer": "OC/N=C\\CCl", "relative_enthalpy_kj_per_mol": 17.3}

C10H12OS (±0.9 kJ/mol)

{"isomer": "OC/C(=C/c1cccs1)C1CC1", "relative_enthalpy_kj_per_mol": 0.0}
{"isomer": "OC/C(=C\\c1cccs1)C1CC1", "relative_enthalpy_kj_per_mol": 6.0}

C10H12O2S (±2 kJ/mol)

{"isomer": "CSc1cccc(C(=O)CCO)c1", "relative_enthalpy_kj_per_mol": 0.0}
{"isomer": "O=C(CS)[C@H](O)Cc1ccccc1", "relative_enthalpy_kj_per_mol": 2.2}
{"isomer": "CSCC(=O)COc1ccccc1", "relative_enthalpy_kj_per_mol": 50.1}
{"isomer": "C=CCCSC(=O)Cc1ccco1", "relative_enthalpy_kj_per_mol": 100.8}
{"isomer": "COCC(=S)OCc1ccccc1", "relative_enthalpy_kj_per_mol": 100.8}
{"isomer": "C/C(=C\\Oc1ccccc1)[S@](C)=O", "relative_enthalpy_kj_per_mol": 142.4}
{"isomer": "C=C[C@H](CC(=O)O)S/C=C\\C#CC", "relative_enthalpy_kj_per_mol": 196.3}
{"isomer": "C[S@](=O)/C(=C/c1ccco1)C1CC1", "relative_enthalpy_kj_per_mol": 248.5}

C11H13NO4 (±3 kJ/mol)

{"isomer": "COC(=O)c1cccc(C(=O)OCCN)c1", "relative_enthalpy_kj_per_mol": 0.0}
{"isomer": "COC(=O)CC(=O)Nc1cccc(OC)c1", "relative_enthalpy_kj_per_mol": 17.9}

C9H13NO4 (±1 kJ/mol)

{"isomer": "C=C[C@@H](C[C@@H](C=C)C(=O)OC)[N+](=O)[O-]", "relative_enthalpy_kj_per_mol": 0.0}
{"isomer": "C=C[C@H](C[C@@H](C=C)[N+](=O)[O-])C(=O)OC", "relative_enthalpy_kj_per_mol": 3.9}